**Computed reaction enthalpies from bond strengths (isolated molecules, 298.15 K, bond dissociation enthalpies in kJ/mol, from a machine-learned potential, ±2 kJ/mol)**

CCN1CCN(C(=O)OC)CC1 + CCl -> C + CCN1CCN(C(=O)OCCl)CC1; broken H-C in CCN1CCN(C(=O)OC)CC1 414.7, C-Cl in CCl 349.7; formed H-C in C 438.0, C-Cl in CCN1CCN(C(=O)OCCl)CC1 347.5; ΔH 764.4 - 785.5 = -21.1 kJ/mol